## Computed reaction energies (gas phase, 298.15 K, machine-learned potential, ±0.7 kcal/mol)

reaction: ΔH (kcal/mol)
O=C(O)CCCC(O)Cl + CN (methylamine) ⇌ CNC(=O)CCCC(O)Cl + O (water): -5.0
O=CC(Cl)CCOc1ccccc1 + ClCl (chlorine) ⇌ O=CC(Cl)CCOc1ccccc1Cl + Cl (hydrogen chloride): -27.6